**Reaction thermochemistry, computed (gas phase, 298.15 K, from a machine-learned potential, ±0.6 kcal/mol)**

| reaction | reaction enthalpy (kcal/mol) | Gibbs energy of reaction (kcal/mol) |
| --- | --- | --- |
| SC=CBr + Cl ⇌ SC(Cl)CBr | -11.3 | -0.9 |
| Nc1cscc1[N+](=O)[O-] + O[N+](=O)[O-] ⇌ Nc1csc([N+](=O)[O-])c1[N+](=O)[O-] + O | -15.8 | -14.5 |
| COOC(=O)CC(=O)O + ClCl ⇌ COOC(=O)C(Cl)C(=O)O + Cl | -19.8 | -18.7 |